Enthalpies of isomers (calculated, gas phase, 298.15 K, ±0.3 kcal/mol)

C5H7N3O2

| isomer | ΔH relative to the lowest isomer listed (kcal/mol) |
| --- | --- |
| COC(=O)c1n[nH]c(C)n1 | 0.0 |
| CC(=O)Nc1cc(N)on1 | 15.0 |

C18H19N5

| isomer | ΔH relative to the lowest isomer listed (kcal/mol) |
| --- | --- |
| Nc1cncnc1/N=C/[C@@]1(C#Cc2ccccc2)CCCCN1 | 0.0 |
| Nc1cncnc1/N=C\[C@@]1(C#Cc2ccccc2)CCCCN1 | 0.7 |

C15H18OS

| isomer | ΔH relative to the lowest isomer listed (kcal/mol) |
| --- | --- |
| C=C[C@@H](S/C=C/c1ccc(OC)cc1)C(=C)C | 0.0 |
| C=C[C@@H](S/C=C\c1ccc(OC)cc1)C(=C)C | 0.3 |

C14H24N2O3S3

| isomer | ΔH relative to the lowest isomer listed (kcal/mol) |
| --- | --- |
| N[C@@H]1C[C@@H]2SCSC[C@H]2[C@@H]1S(=O)(=O)[C@H]1CCC[C@@H](/C=N\O)C1 | 0.0 |
| N[C@@H]1C[C@@H]2SCSC[C@@H]2[C@H]1S(=O)(=O)[C@@H]1CCC[C@@H](/C=N\O)C1 | 1.3 |
| N[C@@H]1C[C@@H]2SCSC[C@@H]2[C@@H]1S(=O)(=O)[C@H]1CCC[C@H](/C=N/O)C1 | 3.0 |
| N[C@@H]1C[C@@H]2SCSC[C@@H]2[C@@H]1S(=O)(=O)[C@@H]1CCC[C@@H](/C=N/O)C1 | 5.1 |